## Bonds broken and formed, calculated (isolated molecules, 298.15 K, bond dissociation enthalpies in kJ/mol, machine-learned potential, ±2 kJ/mol)

C=Cc1cccc(C=O)n1 + S → O=CS + C=Cc1ccccn1: ΔH 15.9 kJ/mol
  broken: C-C in C=Cc1cccc(C=O)n1 391.2, S-H in S 380.5
  formed: C-S in O=CS 309.2, C-H in C=Cc1ccccn1 446.6